# Calculated geometry (gas phase, Å, at the energy minimum)

21
C8H10ClNO
C -1.42 -0.94 -1.45
H -1.69 1.07 -2.17
C 0.44 -1.23 0.07
H -3.17 -0.82 -2.46
C -0.62 -1.76 -0.64
H 1.03 -1.89 0.70
Cl 1.07 -0.21 3.25
C 0.76 0.12 -0.00
C 1.89 0.71 0.81
H 2.69 -0.02 0.95
H -0.30 1.67 1.56
C -0.02 0.93 -0.82
O 0.37 2.07 2.12
H -2.84 -2.32 -1.83
H 2.31 1.57 0.28
H 0.21 1.99 -0.91
C -1.10 0.42 -1.53
H -0.85 -2.82 -0.58
H 2.25 1.73 2.69
N -2.45 -1.48 -2.21
C 1.44 1.21 2.18

Structure: Nc1ccc(C[C@@H](O)Cl)cc1

13
C4H6F2O
H -1.47 0.52 1.79
C 0.33 0.18 0.73
C -0.14 -0.69 -1.55
H -1.57 0.96 0.07
O 1.13 0.29 1.82
C 0.69 -0.53 -0.35
H -0.67 1.98 1.21
F 0.48 -0.15 -2.65
F -0.29 -2.02 -1.84
H 1.65 -1.03 -0.37
H 1.94 -0.21 1.68
H -1.13 -0.26 -1.49
C -0.93 0.95 0.95

Structure: C/C(O)=C\C(F)F

28
C9H17NO
H 1.85 0.63 -1.25
H -1.33 0.67 3.06
H 0.35 -1.22 -2.22
H -0.76 -2.04 -1.13
H -0.83 2.19 0.74
H -1.54 1.28 -2.58
H 2.95 -1.36 0.54
H 0.42 1.72 1.89
H -0.76 2.28 -1.36
C -0.35 1.34 1.22
C -0.76 0.13 -0.92
N -1.02 -0.97 1.71
H -1.06 -1.51 2.56
H 2.34 0.89 0.42
H -2.40 0.65 1.66
C 0.25 0.32 0.24
C -0.62 -1.15 -1.74
H -1.75 0.11 -0.47
C -0.70 1.32 -1.87
C 2.06 -1.23 -0.08
H 0.21 1.32 -2.46
H -1.37 -1.15 -2.53
H 2.23 -1.72 -1.04
O 0.95 -1.89 0.55
H 1.01 -0.52 2.04
C 0.32 -0.83 1.22
C 1.70 0.29 -0.23
C -1.38 0.46 1.99

Structure: CC(C)[C@@]12CCN[C@H]1OCC2

33
C16H16O
H 2.91 2.62 -2.06
C 1.86 0.25 1.81
C 2.93 0.58 2.56
H -3.82 0.51 -0.40
H -0.56 -1.05 -2.68
C 2.43 -0.96 4.26
H -3.65 -3.67 -1.30
C -2.04 -2.47 -2.06
O 3.28 0.06 3.76
C -2.13 -0.11 -1.56
C 2.52 1.54 -0.26
H 1.15 -0.48 2.17
C -1.54 1.28 -1.68
C -1.50 -1.20 -2.16
H 3.55 1.58 0.07
H 2.39 -1.81 3.58
H -1.53 -3.31 -2.53
C -3.87 -1.60 -0.77
C 0.26 0.79 0.02
C -3.32 -0.32 -0.87
H 2.85 -1.26 5.21
H -2.16 1.97 -1.10
H 3.63 1.34 2.26
H 1.42 -0.58 4.42
C 2.16 2.12 -1.47
H 0.59 2.48 -2.88
H -1.58 1.61 -2.71
C 1.56 0.87 0.52
C -0.11 1.36 -1.19
C -3.23 -2.68 -1.37
H -4.79 -1.75 -0.23
C 0.85 2.03 -1.93
H -0.49 0.25 0.60

Structure: CO/C=C/c1cccc(Cc2ccccc2)c1

28
C8H14O4S2
H -0.41 1.90 1.52
H 1.85 -0.09 -1.52
C -0.38 0.99 0.93
S 0.64 2.57 -1.13
H -0.92 -1.74 0.55
H -1.32 0.89 0.40
S -0.33 -0.63 -2.09
H 0.75 -0.03 2.44
H 0.21 -2.34 1.74
H 2.09 -1.21 0.59
H 1.70 1.19 0.48
O -0.05 -1.98 -2.50
C -1.28 -0.33 2.86
H 0.75 3.44 -0.13
H 1.26 -2.30 -0.52
O -1.99 -1.29 3.01
H -2.14 0.63 4.20
C -0.16 -0.22 1.86
H -0.75 -0.01 -4.25
C -0.06 0.39 -3.51
C 0.76 1.08 -0.08
O -1.40 0.79 3.60
C 0.96 -0.20 -0.90
H -0.29 1.42 -3.28
O -1.62 -0.31 -1.55
C 1.15 -1.38 0.06
H 0.97 0.27 -3.85
C 0.01 -1.51 1.07

Structure: CS(=O)(=O)[C@@H]1CC[C@H](C(=O)O)C[C@@H]1S

26
C8H11F3N2OS
O -0.09 2.11 -1.81
N 0.19 -1.03 -0.02
S 1.20 -0.24 -2.27
C -0.21 0.29 -0.18
C 1.08 -3.66 -0.12
C 0.80 3.09 -1.54
H -2.93 0.06 0.11
H 1.31 -3.30 0.88
H -3.00 0.59 1.79
C -2.37 0.12 1.04
F 0.33 4.21 -2.05
C 0.92 -1.42 -1.02
C -0.32 1.05 2.17
H 1.63 -4.57 -0.31
C 0.23 0.86 -1.33
H -0.96 1.51 2.93
N 1.50 -2.66 -1.08
H 1.71 -2.99 -2.01
H -0.02 0.07 2.52
F 1.99 2.85 -2.08
F 0.99 3.26 -0.23
H -2.13 -0.89 1.37
H 0.57 1.67 2.05
C -1.08 0.93 0.85
H 0.01 -3.85 -0.17
H -1.34 1.93 0.49

Structure: CNc1nc(C(C)C)c(OC(F)(F)F)s1